Computed vibrations (isolated molecules, harmonic)

**O=C(O)[C@@]1([N+](=O)[O-])CCCC[C@@H]2NCS[C@@]21C#COC(F)(F)F, C12H13F3N2O5S**

Frequencies (harmonic, cm-1): 11, 27, 30, 46, 73, 88, 104, 119, 128, 138, 172, 183, 191, 215, 233, 248, 270, 301, 319, 321, 334, 357, 391, 424, 429, 442, 455, 461, 498, 506, 532, 538, 579, 601, 623, 629, 632, 698, 707, 721, 733, 755, 810, 835, 841, 860, 864, 898, 926, 947, 952, 982, 991, 1022, 1042, 1067, 1106, 1129, 1138, 1154, 1173, 1188, 1210, 1214, 1231, 1258, 1263, 1283, 1293, 1306, 1322, 1324, 1335, 1351, 1365, 1367, 1393, 1400, 1410, 1414, 1484, 1496, 1498, 1508, 1514, 1518, 1612, 1825, 2368, 3044, 3045, 3052, 3079, 3083, 3086, 3092, 3098, 3106, 3134, 3148, 3520, 3770
Zero-point energy: 164.4 kcal/mol
Entropy at 298.15 K (vibrations below 60 cm^-1 counted as 60): 629.0 J/(mol K)
Rotational constants (GHz): 0.363, 0.188, 0.169

**O=C(O)[C@@]1([N+](=O)[O-])CCCC[C@H]2NCS[C@@]21C#COC(F)(F)F, C12H13F3N2O5S**

Frequencies (harmonic, cm-1): 8, 29, 32, 50, 69, 75, 82, 99, 121, 131, 166, 176, 193, 214, 245, 261, 274, 292, 294, 327, 351, 368, 397, 416, 425, 433, 456, 464, 484, 495, 528, 540, 546, 576, 623, 652, 665, 676, 700, 712, 715, 766, 806, 841, 854, 862, 868, 898, 916, 936, 949, 980, 996, 1046, 1071, 1089, 1100, 1124, 1145, 1153, 1171, 1201, 1210, 1213, 1237, 1263, 1264, 1279, 1292, 1303, 1315, 1327, 1343, 1362, 1372, 1386, 1395, 1396, 1413, 1423, 1480, 1491, 1496, 1503, 1510, 1517, 1610, 1827, 2360, 3040, 3055, 3059, 3065, 3077, 3078, 3097, 3102, 3112, 3120, 3151, 3486, 3767
Zero-point energy: 164.3 kcal/mol
Entropy at 298.15 K (vibrations below 60 cm^-1 counted as 60): 635.7 J/(mol K)
Rotational constants (GHz): 0.366, 0.179, 0.166

**O=C(O)[C@@]1([N+](=O)[O-])CCCC[C@H]2NCS[C@]21C#COC(F)(F)F, C12H13F3N2O5S**

Frequencies (harmonic, cm-1): 5, 31, 32, 54, 72, 77, 105, 127, 133, 147, 175, 184, 231, 242, 252, 283, 305, 315, 333, 347, 358, 375, 399, 405, 429, 434, 459, 474, 488, 498, 509, 550, 558, 602, 623, 673, 696, 706, 712, 724, 769, 792, 807, 840, 860, 863, 881, 888, 915, 932, 950, 960, 994, 1027, 1037, 1080, 1107, 1129, 1148, 1158, 1180, 1198, 1210, 1244, 1253, 1265, 1274, 1292, 1294, 1308, 1325, 1332, 1353, 1364, 1389, 1398, 1408, 1413, 1422, 1439, 1489, 1491, 1500, 1501, 1505, 1523, 1611, 1829, 2364, 3033, 3036, 3039, 3058, 3058, 3074, 3081, 3084, 3108, 3115, 3146, 3503, 3544
Zero-point energy: 164.8 kcal/mol
Entropy at 298.15 K (vibrations below 60 cm^-1 counted as 60): 621.5 J/(mol K)
Rotational constants (GHz): 0.375, 0.174, 0.165

**O=C(O)[C@@]1([N+](=O)[O-])CCCOC[C@@H](CB(O)O)C1, C9H16BNO7**

Frequencies (harmonic, cm-1): 28, 32, 40, 64, 75, 106, 121, 137, 150, 166, 217, 240, 254, 280, 311, 343, 346, 377, 403, 422, 428, 461, 482, 522, 525, 529, 584, 591, 607, 629, 658, 729, 758, 776, 807, 828, 848, 868, 895, 904, 921, 992, 1004, 1009, 1036, 1048, 1058, 1084, 1103, 1121, 1139, 1159, 1186, 1190, 1223, 1242, 1263, 1282, 1308, 1326, 1342, 1351, 1363, 1368, 1387, 1394, 1399, 1408, 1413, 1415, 1425, 1431, 1456, 1471, 1485, 1498, 1507, 1513, 1615, 1825, 3003, 3010, 3020, 3043, 3060, 3066, 3070, 3074, 3082, 3094, 3116, 3119, 3125, 3766, 3848, 3894
Zero-point energy: 172.5 kcal/mol
Entropy at 298.15 K (vibrations below 60 cm^-1 counted as 60): 565.6 J/(mol K)
Rotational constants (GHz): 0.609, 0.289, 0.253

**O=C(O)[C@@]12CC[C@@H](CCO)[C@@H]1CC2, C10H16O3**

Frequencies (harmonic, cm-1): 26, 36, 56, 111, 151, 173, 202, 214, 250, 279, 332, 355, 376, 437, 504, 522, 588, 614, 670, 682, 739, 778, 787, 828, 876, 883, 900, 945, 962, 966, 992, 1008, 1032, 1047, 1064, 1079, 1097, 1133, 1143, 1176, 1179, 1207, 1230, 1233, 1236, 1247, 1255, 1272, 1280, 1294, 1319, 1328, 1342, 1352, 1372, 1398, 1413, 1454, 1478, 1482, 1494, 1497, 1513, 1529, 1800, 3014, 3029, 3044, 3048, 3054, 3063, 3069, 3071, 3085, 3096, 3104, 3106, 3117, 3134, 3768, 3862
Zero-point energy: 158.5 kcal/mol
Entropy at 298.15 K (vibrations below 60 cm^-1 counted as 60): 468.3 J/(mol K)
Rotational constants (GHz): 1.283, 0.547, 0.486